Calculated positions (Å) and forces (eV/Å, ±0.009), one bond to hydrogen stretched or pressed. Atoms in the order of the SMILES, hydrogens last

molecule	bond	relaxed length (Å)	length (Å)	force on H, away from its neighbour (eV/Å)	energy above the relaxed shape (eV)
CSC(=C=O)CC=O	C1–H10	1.088	1.306	-3.989	0.532
C#CCN(C)/C=C/CC#N	C3–H12	1.090	1.308	-3.881	0.521
Cc1ccc(C/C=C/C(C)C)cc1	C4–H18	1.084	1.192	-2.767	0.167
COC(=O)C[C@H](Br)CN	N9–H18	1.011	1.315	-5.314	1.110

## CSC(=C=O)CC=O

atom x y z Fx Fy Fz
C1 -1.666 1.263 0.775 -3.319 0.816 0.254
S2 -1.523 0.479 -0.849 -0.156 0.039 0.007
C3 0.186 0.087 -0.973 -0.008 0.018 0.034
C4 0.891 1.042 -1.549 0.028 0.044 -0.005
O5 1.488 1.894 -2.063 -0.023 -0.032 0.008
C6 0.780 -1.225 -0.560 0.001 -0.001 -0.011
C7 0.976 -1.408 0.926 0.025 -0.038 -0.022
O8 0.768 -0.566 1.761 -0.016 0.029 0.023
H9 -1.379 0.579 1.566 -0.193 0.036 0.035
H10 -2.924 1.593 0.893 3.844 -1.006 -0.352
H11 -1.052 2.158 0.814 -0.169 0.094 0.016
H12 0.143 -2.045 -0.906 0.001 -0.005 0.001
H13 1.754 -1.388 -1.032 -0.006 -0.001 0.010
H14 1.348 -2.408 1.215 -0.008 0.008 0.001

## C#CCN(C)/C=C/CC#N

atom x y z Fx Fy Fz
C1 -2.833 -0.879 -1.470 -0.070 0.025 0.000
C2 -1.683 -1.233 -1.418 0.288 -0.098 -0.172
C3 -0.260 -1.602 -1.337 0.979 -0.957 -2.924
N4 0.600 -0.503 -0.927 -0.062 -0.111 -0.259
C5 0.652 0.600 -1.860 -0.026 0.026 -0.020
C6 0.532 -0.185 0.419 0.001 -0.081 0.035
C7 0.677 1.032 0.959 0.009 0.036 -0.027
C8 0.702 1.286 2.443 -0.010 -0.003 0.009
C9 0.445 0.087 3.240 -0.002 -0.056 0.033
N10 0.243 -0.875 3.849 0.009 0.045 -0.030
H11 -3.852 -0.580 -1.512 0.018 -0.008 0.007
H12 0.144 -2.031 -2.505 -1.212 1.251 3.468
H13 -0.137 -2.419 -0.627 0.061 -0.064 -0.156
H14 -0.247 1.226 -1.814 0.014 -0.006 0.000
H15 0.751 0.204 -2.869 -0.004 -0.008 0.015
H16 1.522 1.216 -1.645 0.016 0.011 0.017
H17 0.379 -1.045 1.062 -0.002 0.006 0.002
H18 0.809 1.908 0.341 -0.004 -0.018 0.007
H19 -0.048 2.031 2.715 -0.007 0.007 -0.002
H20 1.667 1.690 2.755 0.005 0.001 -0.001

## Cc1ccc(C/C=C/C(C)C)cc1

atom x y z Fx Fy Fz
C1 3.798 1.382 2.121 -0.019 -0.027 0.006
C2 2.443 0.756 1.945 -0.017 0.032 -0.004
C3 2.312 -0.597 1.633 0.061 -0.109 -0.014
C4 1.058 -1.182 1.502 -0.208 -2.464 -0.582
C5 -0.104 -0.434 1.676 -0.018 -0.122 -0.020
C6 -1.458 -1.055 1.486 -0.028 -0.007 -0.022
C7 -1.976 -0.988 0.073 0.017 0.013 -0.004
C8 -1.346 -0.438 -0.965 0.026 0.006 0.019
C9 -1.888 -0.388 -2.362 -0.033 -0.022 0.004
C10 -0.968 -1.145 -3.317 0.009 0.007 -0.024
C11 -2.053 1.060 -2.818 0.037 0.002 0.023
C12 0.027 0.919 1.982 -0.003 0.003 0.007
C13 1.280 1.505 2.115 -0.002 -0.002 -0.001
H14 4.120 1.326 3.162 0.001 -0.001 0.000
H15 3.784 2.433 1.837 -0.003 0.010 -0.005
H16 4.547 0.874 1.516 0.009 -0.003 -0.004
H17 3.202 -1.198 1.493 -0.017 0.007 -0.002
H18 0.971 -2.339 1.229 0.202 2.687 0.631
H19 -2.180 -0.566 2.146 -0.004 0.004 0.006
H20 -1.427 -2.102 1.799 0.011 0.012 -0.001
H21 -2.953 -1.436 -0.089 -0.010 -0.006 0.006
H22 -0.367 0.013 -0.817 -0.017 -0.009 -0.003
H23 -2.869 -0.871 -2.365 0.013 0.010 -0.002
H24 -1.355 -1.113 -4.336 0.007 0.003 0.011
H25 -0.865 -2.188 -3.020 -0.004 -0.006 0.003
H26 0.027 -0.697 -3.320 -0.006 -0.001 -0.002
H27 -1.089 1.572 -2.805 -0.015 -0.004 -0.003
H28 -2.444 1.106 -3.834 -0.009 0.002 -0.020
H29 -2.730 1.604 -2.160 -0.008 0.005 -0.003
H30 -0.864 1.522 2.113 0.019 -0.021 -0.006
H31 1.355 2.558 2.353 0.007 0.003 0.000

## COC(=O)C[C@H](Br)CN

atom x y z Fx Fy Fz
C1 1.629 -2.581 -1.584 0.013 0.002 -0.020
O2 0.368 -2.032 -1.182 -0.024 0.000 0.007
C3 0.446 -1.105 -0.219 -0.016 -0.009 -0.003
O4 1.482 -0.734 0.271 0.017 0.011 0.008
C5 -0.929 -0.625 0.179 -0.008 -0.006 -0.036
C6 -0.861 0.654 0.988 -0.048 -0.029 -0.035
Br7 -2.631 0.979 1.766 0.016 0.007 -0.005
C8 -0.449 1.861 0.155 0.265 -0.152 0.348
N9 -0.304 3.118 0.859 3.727 -0.014 2.811
H10 1.396 -3.309 -2.351 0.002 0.002 0.007
H11 2.122 -3.054 -0.739 0.000 -0.005 0.009
H12 2.270 -1.797 -1.978 0.006 0.000 -0.001
H13 -1.539 -0.493 -0.715 0.009 -0.007 0.016
H14 -1.392 -1.424 0.759 -0.005 -0.007 0.002
H15 -0.202 0.535 1.844 0.020 0.029 -0.005
H16 -1.175 1.990 -0.650 -0.058 0.106 0.019
H17 0.510 1.616 -0.304 -0.005 -0.004 -0.013
H18 0.640 3.032 1.770 -4.008 0.152 -3.501
H19 -1.163 3.351 1.339 0.096 -0.073 0.392